**Conformers (computed, isolated molecules, atoms numbered as in the SMILES, hydrogens last, ±0.004 eV)**

CN(C)c1cscc1C(N)=O:

conformer: shape, ΔE (eV)
1: C1-N2-C4-C5 105°; C7-C8-C9-N10 164°; C8-C9-N10-H20 -173°, 0.000
2: C1-N2-C4-C5 -127°; C7-C8-C9-N10 34°; C8-C9-N10-H20 24°, 0.207
3: C1-N2-C4-C5 99°; C7-C8-C9-N10 37°; C8-C9-N10-H20 175°, 0.275

CN(C[C@@H]([C@@](C)(F)c1ncsn1)S(C)(=O)=O)c1nsc(B(O)O)n1:

1: C1-N2-C3-C4 77°; N2-C3-C4-C5 73°; C3-C4-C5-C6 58°; C4-C5-C8-N9 -48°; C3-C4-S13-C14 175°, 0.000
2: C1-N2-C3-C4 79°; N2-C3-C4-C5 104°; C3-C4-C5-C6 -60°; C4-C5-C8-N9 69°; C3-C4-S13-C14 -73°, 0.069
3: C1-N2-C3-C4 137°; N2-C3-C4-C5 164°; C3-C4-C5-C6 -39°; C4-C5-C8-N9 48°; C3-C4-S13-C14 84°; hydrogen bond O23-H···N9 2.17 Å, 0.072
4: C1-N2-C3-C4 127°; N2-C3-C4-C5 146°; C3-C4-C5-C6 -45°; C4-C5-C8-N9 66°; C3-C4-S13-C14 -88°; hydrogen bond O22-H···N9 2.08 Å, 0.164
5: C1-N2-C3-C4 68°; N2-C3-C4-C5 77°; C3-C4-C5-C6 55°; C4-C5-C8-N9 140°; C3-C4-S13-C14 174°, 0.185

CN(C[C@@H]([C@](C)(F)c1ncsn1)S(C)(=O)=O)c1nsc(B(O)O)n1:

1: C1-N2-C3-C4 134°; N2-C3-C4-C5 165°; C3-C4-C5-C6 75°; C4-C5-C8-N9 45°; C3-C4-S13-C14 84°; hydrogen bond O23-H···N9 2.16 Å, 0.000
2: C1-N2-C3-C4 110°; N2-C3-C4-C5 153°; C3-C4-C5-C6 74°; C4-C5-C8-N9 57°; C3-C4-S13-C14 179°; hydrogen bond O23-H···N9 2.11 Å, 0.036
3: C1-N2-C3-C4 128°; N2-C3-C4-C5 166°; C3-C4-C5-C6 -45°; C4-C5-C8-N9 147°; C3-C4-S13-C14 99°, 0.146
4: C1-N2-C3-C4 131°; N2-C3-C4-C5 175°; C3-C4-C5-C6 64°; C4-C5-C8-N9 35°; C3-C4-S13-C14 90°, 0.219
5: C1-N2-C3-C4 57°; N2-C3-C4-C5 70°; C3-C4-C5-C6 63°; C4-C5-C8-N9 42°; C3-C4-S13-C14 -46°, 0.238